**Conformers (calculated, isolated molecules, atoms numbered as in the SMILES, hydrogens last, from a machine-learned potential, ±0.4 kJ/mol)**

O=S(=O)(N[C@H]1COC[C@H]1S)c1nc(C(F)F)co1

conformer	shape	ΔE (kJ/mol)
1	O1-S2-N4-C5 -174°; S2-N4-C5-C6 132°; C8-C9-S10-H26 36°; O1-S2-C11-N12 -108°; N12-C13-C14-F15 178°	0.0
2	O1-S2-N4-C5 -175°; S2-N4-C5-C6 138°; C8-C9-S10-H26 -164°; O1-S2-C11-N12 -94°; N12-C13-C14-F15 -63°	1.6
3	O1-S2-N4-C5 180°; S2-N4-C5-C6 89°; C8-C9-S10-H26 174°; O1-S2-C11-N12 -101°; N12-C13-C14-F15 -63°	3.9
4	O1-S2-N4-C5 38°; S2-N4-C5-C6 123°; C8-C9-S10-H26 69°; O1-S2-C11-N12 -124°; N12-C13-C14-F15 67°	8.7

O=S(=O)(N[C@H]1COC[C@@H]1S)c1nc(C(F)F)co1

conformer	shape	ΔE (kJ/mol)
1	O1-S2-N4-C5 41°; S2-N4-C5-C6 131°; C8-C9-S10-H26 175°; O1-S2-C11-N12 -124°; N12-C13-C14-F15 -177°	0.0
2	O1-S2-N4-C5 174°; S2-N4-C5-C6 134°; C8-C9-S10-H26 176°; O1-S2-C11-N12 116°; N12-C13-C14-F15 175°	0.9
3	O1-S2-N4-C5 -179°; S2-N4-C5-C6 70°; C8-C9-S10-H26 83°; O1-S2-C11-N12 -101°; N12-C13-C14-F15 -68°	6.7
4	O1-S2-N4-C5 -37°; S2-N4-C5-C6 139°; C8-C9-S10-H26 -41°; O1-S2-C11-N12 140°; N12-C13-C14-F15 -63°	7.5
5	O1-S2-N4-C5 43°; S2-N4-C5-C6 155°; C8-C9-S10-H26 60°; O1-S2-C11-N12 -126°; N12-C13-C14-F15 -175°	8.9